Conformers (calculated, gas phase, atoms numbered as in the SMILES, hydrogens last, ±0.4 kJ/mol)

**NC(=O)/C=C/C(=O)C[N+](=O)[O-]**

conformer: shape, ΔE (kJ/mol)
1: H12-N1-C2-O3 -178°; N1-C2-C4-C5 -180°; C4-C5-C6-O7 -1°; C5-C6-C8-N9 179°; C6-C8-N9-O10 -89°, 0.00
2: H12-N1-C2-O3 -171°; N1-C2-C4-C5 -175°; C4-C5-C6-O7 168°; C5-C6-C8-N9 -56°; C6-C8-N9-O10 -54°, 2.04
3: H12-N1-C2-O3 178°; N1-C2-C4-C5 179°; C4-C5-C6-O7 -3°; C5-C6-C8-N9 -3°; C6-C8-N9-O10 -86°, 3.08
4: H12-N1-C2-O3 -1°; N1-C2-C4-C5 180°; C4-C5-C6-O7 180°; C5-C6-C8-N9 179°; C6-C8-N9-O10 90°, 5.91

**COP(OC)OC[Si](C)(C)C**

1: C1-O2-P3-O4 -47°; O2-P3-O4-C5 179°; O2-P3-O6-C7 84°; P3-O6-C7-Si8 -178°; O6-C7-Si8-C9 59°, 0.00
2: C1-O2-P3-O4 89°; O2-P3-O4-C5 54°; O2-P3-O6-C7 76°; P3-O6-C7-Si8 180°; O6-C7-Si8-C9 61°, 0.81
3: C1-O2-P3-O4 -49°; O2-P3-O4-C5 -80°; O2-P3-O6-C7 78°; P3-O6-C7-Si8 -177°; O6-C7-Si8-C9 -59°, 2.26

**O=C(N[C@H]1NCCS1)c1ccsc1**

1: O1-C2-N3-C4 -2°; C2-N3-C4-N5 65°; O1-C2-C9-C10 178°, 0.00
2: O1-C2-N3-C4 -5°; C2-N3-C4-N5 68°; O1-C2-C9-C10 5°, 1.16
3: O1-C2-N3-C4 6°; C2-N3-C4-N5 72°; O1-C2-C9-C10 168°, 4.47
4: O1-C2-N3-C4 6°; C2-N3-C4-N5 73°; O1-C2-C9-C10 -18°, 4.48
5: O1-C2-N3-C4 -6°; C2-N3-C4-N5 108°; O1-C2-C9-C10 9°, 6.91

**CCCC(Cl)(OC)OC**

1: C1-C2-C3-C4 179°; C2-C3-C4-Cl5 -177°; C3-C4-O6-C7 -175°; C3-C4-O8-C9 -54°, 0.00
2: C1-C2-C3-C4 -179°; C2-C3-C4-Cl5 -67°; C3-C4-O6-C7 174°; C3-C4-O8-C9 53°, 1.69
3: C1-C2-C3-C4 -72°; C2-C3-C4-Cl5 -172°; C3-C4-O6-C7 -175°; C3-C4-O8-C9 -55°, 5.36
4: C1-C2-C3-C4 -177°; C2-C3-C4-Cl5 -65°; C3-C4-O6-C7 179°; C3-C4-O8-C9 61°, 9.00
5: C1-C2-C3-C4 -68°; C2-C3-C4-Cl5 82°; C3-C4-O6-C7 -172°; C3-C4-O8-C9 -53°, 10.08